## Electron affinities of radicals, calculated (gas phase, 298.15 K, ±0.5 kcal/mol)

radical: anion; electron affinity (kcal/mol)
- [CH2]C(=O)NC(C)=C=O: [CH2-]C(=O)NC(C)=C=O; 42.2
- CC(=O)[CH]CC=C=O: CC(=O)[CH-]CC=C=O; 47.2
- [CH2]C(=O)CCC=C=O: [CH2-]C(=O)CCC=C=O; 47.9